Computed bond dissociation enthalpy by substituent (gas phase, 298.15 K, ±0.6 kcal/mol)

{"substituent": "trimethylsilyl", "molecule": "CC(C)(C)c1ccc([Si](C)(C)C)cc1", "product": "CC(C)(C)c1[c]cc([Si](C)(C)C)cc1 + [H]", "bond_dissociation_enthalpy_kcal_per_mol": 110.8}
{"substituent": "methoxy", "molecule": "COc1ccc(C(C)(C)C)cc1", "product": "COc1c[c]c(C(C)(C)C)cc1 + [H]", "bond_dissociation_enthalpy_kcal_per_mol": 110.9}
{"substituent": "dimethylamino", "molecule": "CN(C)c1ccc(C(C)(C)C)cc1", "product": "CN(C)c1c[c]c(C(C)(C)C)cc1 + [H]", "bond_dissociation_enthalpy_kcal_per_mol": 110.9}
{"substituent": "tert-butyl", "molecule": "CC(C)(C)c1ccc(C(C)(C)C)cc1", "product": "CC(C)(C)c1[c]cc(C(C)(C)C)cc1 + [H]", "bond_dissociation_enthalpy_kcal_per_mol": 111.0}
{"substituent": "isopropyl", "molecule": "CC(C)c1ccc(C(C)(C)C)cc1", "product": "CC(C)c1c[c]c(C(C)(C)C)cc1 + [H]", "bond_dissociation_enthalpy_kcal_per_mol": 111.0}
{"substituent": "silyl", "molecule": "CC(C)(C)c1ccc([SiH3])cc1", "product": "CC(C)(C)c1[c]cc([SiH3])cc1 + [H]", "bond_dissociation_enthalpy_kcal_per_mol": 111.1}
{"substituent": "aminomethyl", "molecule": "CC(C)(C)c1ccc(CN)cc1", "product": "CC(C)(C)c1[c]cc(CN)cc1 + [H]", "bond_dissociation_enthalpy_kcal_per_mol": 111.1}
{"substituent": "methylthio", "molecule": "CSc1ccc(C(C)(C)C)cc1", "product": "CSc1c[c]c(C(C)(C)C)cc1 + [H]", "bond_dissociation_enthalpy_kcal_per_mol": 111.1}
{"substituent": "amino", "molecule": "CC(C)(C)c1ccc(N)cc1", "product": "CC(C)(C)c1[c]cc(N)cc1 + [H]", "bond_dissociation_enthalpy_kcal_per_mol": 111.1}
{"substituent": "benzyl", "molecule": "CC(C)(C)c1ccc(Cc2ccccc2)cc1", "product": "CC(C)(C)c1[c]cc(Cc2ccccc2)cc1 + [H]", "bond_dissociation_enthalpy_kcal_per_mol": 111.1}
{"substituent": "methyl", "molecule": "Cc1ccc(C(C)(C)C)cc1", "product": "Cc1c[c]c(C(C)(C)C)cc1 + [H]", "bond_dissociation_enthalpy_kcal_per_mol": 111.1}
{"substituent": "ethyl", "molecule": "CCc1ccc(C(C)(C)C)cc1", "product": "CCc1c[c]c(C(C)(C)C)cc1 + [H]", "bond_dissociation_enthalpy_kcal_per_mol": 111.1}
{"substituent": "cyclopropyl", "molecule": "CC(C)(C)c1ccc(C2CC2)cc1", "product": "CC(C)(C)c1[c]cc(C2CC2)cc1 + [H]", "bond_dissociation_enthalpy_kcal_per_mol": 111.2}
{"substituent": "hydroxymethyl", "molecule": "CC(C)(C)c1ccc(CO)cc1", "product": "CC(C)(C)c1[c]cc(CO)cc1 + [H]", "bond_dissociation_enthalpy_kcal_per_mol": 111.2}
{"substituent": "vinyl", "molecule": "C=Cc1ccc(C(C)(C)C)cc1", "product": "C=Cc1c[c]c(C(C)(C)C)cc1 + [H]", "bond_dissociation_enthalpy_kcal_per_mol": 111.2}
{"substituent": "H", "molecule": "tert-butylbenzene, CC(C)(C)c1ccccc1", "product": "CC(C)(C)c1[c]cccc1 + [H]", "bond_dissociation_enthalpy_kcal_per_mol": 111.2}
{"substituent": "phenyl", "molecule": "CC(C)(C)c1ccc(-c2ccccc2)cc1", "product": "CC(C)(C)c1[c]cc(-c2ccccc2)cc1 + [H]", "bond_dissociation_enthalpy_kcal_per_mol": 111.3}
{"substituent": "mercapto", "molecule": "CC(C)(C)c1ccc(S)cc1", "product": "CC(C)(C)c1[c]cc(S)cc1 + [H]", "bond_dissociation_enthalpy_kcal_per_mol": 111.3}
{"substituent": "hydroperoxy", "molecule": "CC(C)(C)c1ccc(OO)cc1", "product": "CC(C)(C)c1[c]cc(OO)cc1 + [H]", "bond_dissociation_enthalpy_kcal_per_mol": 111.3}
{"substituent": "diazomethyl", "molecule": "CC(C)(C)c1ccc(C=[N+]=[N-])cc1", "product": "CC(C)(C)c1[c]cc(C=[N+]=[N-])cc1 + [H]", "bond_dissociation_enthalpy_kcal_per_mol": 111.3}
{"substituent": "acetyl", "molecule": "CC(=O)c1ccc(C(C)(C)C)cc1", "product": "CC(=O)c1c[c]c(C(C)(C)C)cc1 + [H]", "bond_dissociation_enthalpy_kcal_per_mol": 111.3}
{"substituent": "hydroxy", "molecule": "CC(C)(C)c1ccc(O)cc1", "product": "CC(C)(C)c1[c]cc(O)cc1 + [H]", "bond_dissociation_enthalpy_kcal_per_mol": 111.3}
{"substituent": "bromo", "molecule": "CC(C)(C)c1ccc(Br)cc1", "product": "CC(C)(C)c1[c]cc(Br)cc1 + [H]", "bond_dissociation_enthalpy_kcal_per_mol": 111.4}
{"substituent": "acetamido", "molecule": "CC(=O)Nc1ccc(C(C)(C)C)cc1", "product": "CC(=O)Nc1c[c]c(C(C)(C)C)cc1 + [H]", "bond_dissociation_enthalpy_kcal_per_mol": 111.4}
{"substituent": "formyl", "molecule": "CC(C)(C)c1ccc(C=O)cc1", "product": "CC(C)(C)c1[c]cc(C=O)cc1 + [H]", "bond_dissociation_enthalpy_kcal_per_mol": 111.4}
{"substituent": "chloro", "molecule": "CC(C)(C)c1ccc(Cl)cc1", "product": "CC(C)(C)c1[c]cc(Cl)cc1 + [H]", "bond_dissociation_enthalpy_kcal_per_mol": 111.5}
{"substituent": "acetoxy", "molecule": "CC(=O)Oc1ccc(C(C)(C)C)cc1", "product": "CC(=O)Oc1c[c]c(C(C)(C)C)cc1 + [H]", "bond_dissociation_enthalpy_kcal_per_mol": 111.5}
{"substituent": "phosphono", "molecule": "CC(C)(C)c1ccc(P(=O)(O)O)cc1", "product": "CC(C)(C)c1[c]cc(P(=O)(O)O)cc1 + [H]", "bond_dissociation_enthalpy_kcal_per_mol": 111.5}
{"substituent": "carbamoyl", "molecule": "CC(C)(C)c1ccc(C(N)=O)cc1", "product": "CC(C)(C)c1[c]cc(C(N)=O)cc1 + [H]", "bond_dissociation_enthalpy_kcal_per_mol": 111.5}
{"substituent": "ethynyl", "molecule": "C#Cc1ccc(C(C)(C)C)cc1", "product": "C#Cc1c[c]c(C(C)(C)C)cc1 + [H]", "bond_dissociation_enthalpy_kcal_per_mol": 111.5}
{"substituent": "cyanomethyl", "molecule": "CC(C)(C)c1ccc(CC#N)cc1", "product": "CC(C)(C)c1[c]cc(CC#N)cc1 + [H]", "bond_dissociation_enthalpy_kcal_per_mol": 111.5}
{"substituent": "fluoro", "molecule": "CC(C)(C)c1ccc(F)cc1", "product": "CC(C)(C)c1[c]cc(F)cc1 + [H]", "bond_dissociation_enthalpy_kcal_per_mol": 111.6}
{"substituent": "methoxycarbonyl", "molecule": "COC(=O)c1ccc(C(C)(C)C)cc1", "product": "COC(=O)c1c[c]c(C(C)(C)C)cc1 + [H]", "bond_dissociation_enthalpy_kcal_per_mol": 111.6}
{"substituent": "carboxy", "molecule": "CC(C)(C)c1ccc(C(=O)O)cc1", "product": "CC(C)(C)c1[c]cc(C(=O)O)cc1 + [H]", "bond_dissociation_enthalpy_kcal_per_mol": 111.7}
{"substituent": "nitroamino", "molecule": "CC(C)(C)c1ccc(N[N+](=O)[O-])cc1", "product": "CC(C)(C)c1[c]cc(N[N+](=O)[O-])cc1 + [H]", "bond_dissociation_enthalpy_kcal_per_mol": 111.8}
{"substituent": "methylsulfonyl", "molecule": "CC(C)(C)c1ccc(S(C)(=O)=O)cc1", "product": "CC(C)(C)c1[c]cc(S(C)(=O)=O)cc1 + [H]", "bond_dissociation_enthalpy_kcal_per_mol": 111.8}
{"substituent": "trifluoromethyl", "molecule": "CC(C)(C)c1ccc(C(F)(F)F)cc1", "product": "CC(C)(C)c1[c]cc(C(F)(F)F)cc1 + [H]", "bond_dissociation_enthalpy_kcal_per_mol": 111.9}
{"substituent": "cyano", "molecule": "CC(C)(C)c1ccc(C#N)cc1", "product": "CC(C)(C)c1[c]cc(C#N)cc1 + [H]", "bond_dissociation_enthalpy_kcal_per_mol": 112.0}
{"substituent": "nitro", "molecule": "CC(C)(C)c1ccc([N+](=O)[O-])cc1", "product": "CC(C)(C)c1[c]cc([N+](=O)[O-])cc1 + [H]", "bond_dissociation_enthalpy_kcal_per_mol": 112.1}

{"substituent": "carbamoyl", "molecule": "NC(=O)c1ccc(Cc2ccccc2)nc1", "product": "NC(=O)c1[c]nc(Cc2ccccc2)cc1 + [H]", "bond_dissociation_enthalpy_kcal_per_mol": 104.0}
{"substituent": "dimethylamino", "molecule": "CN(C)c1ccc(Cc2ccccc2)nc1", "product": "CN(C)c1[c]nc(Cc2ccccc2)cc1 + [H]", "bond_dissociation_enthalpy_kcal_per_mol": 104.4}
{"substituent": "tert-butyl", "molecule": "CC(C)(C)c1ccc(Cc2ccccc2)nc1", "product": "CC(C)(C)c1[c]nc(Cc2ccccc2)cc1 + [H]", "bond_dissociation_enthalpy_kcal_per_mol": 105.0}
{"substituent": "methoxy", "molecule": "COc1ccc(Cc2ccccc2)nc1", "product": "COc1[c]nc(Cc2ccccc2)cc1 + [H]", "bond_dissociation_enthalpy_kcal_per_mol": 105.6}
{"substituent": "acetamido", "molecule": "CC(=O)Nc1ccc(Cc2ccccc2)nc1", "product": "CC(=O)Nc1[c]nc(Cc2ccccc2)cc1 + [H]", "bond_dissociation_enthalpy_kcal_per_mol": 105.7}
{"substituent": "hydroxy", "molecule": "Oc1ccc(Cc2ccccc2)nc1", "product": "Oc1[c]nc(Cc2ccccc2)cc1 + [H]", "bond_dissociation_enthalpy_kcal_per_mol": 106.1}
{"substituent": "acetyl", "molecule": "CC(=O)c1ccc(Cc2ccccc2)nc1", "product": "CC(=O)c1[c]nc(Cc2ccccc2)cc1 + [H]", "bond_dissociation_enthalpy_kcal_per_mol": 106.1}
{"substituent": "methylthio", "molecule": "CSc1ccc(Cc2ccccc2)nc1", "product": "CSc1[c]nc(Cc2ccccc2)cc1 + [H]", "bond_dissociation_enthalpy_kcal_per_mol": 106.1}
{"substituent": "cyclopropyl", "molecule": "c1ccc(Cc2ccc(C3CC3)cn2)cc1", "product": "[c]1nc(Cc2ccccc2)ccc1C1CC1 + [H]", "bond_dissociation_enthalpy_kcal_per_mol": 106.3}
{"substituent": "amino", "molecule": "Nc1ccc(Cc2ccccc2)nc1", "product": "Nc1[c]nc(Cc2ccccc2)cc1 + [H]", "bond_dissociation_enthalpy_kcal_per_mol": 106.4}
{"substituent": "isopropyl", "molecule": "CC(C)c1ccc(Cc2ccccc2)nc1", "product": "CC(C)c1[c]nc(Cc2ccccc2)cc1 + [H]", "bond_dissociation_enthalpy_kcal_per_mol": 106.6}
{"substituent": "vinyl", "molecule": "C=Cc1ccc(Cc2ccccc2)nc1", "product": "C=Cc1[c]nc(Cc2ccccc2)cc1 + [H]", "bond_dissociation_enthalpy_kcal_per_mol": 106.6}
{"substituent": "ethyl", "molecule": "CCc1ccc(Cc2ccccc2)nc1", "product": "CCc1[c]nc(Cc2ccccc2)cc1 + [H]", "bond_dissociation_enthalpy_kcal_per_mol": 106.8}
{"substituent": "aminomethyl", "molecule": "NCc1ccc(Cc2ccccc2)nc1", "product": "NCc1[c]nc(Cc2ccccc2)cc1 + [H]", "bond_dissociation_enthalpy_kcal_per_mol": 106.8}
{"substituent": "methyl", "molecule": "Cc1ccc(Cc2ccccc2)nc1", "product": "Cc1[c]nc(Cc2ccccc2)cc1 + [H]", "bond_dissociation_enthalpy_kcal_per_mol": 106.8}
{"substituent": "mercapto", "molecule": "Sc1ccc(Cc2ccccc2)nc1", "product": "Sc1[c]nc(Cc2ccccc2)cc1 + [H]", "bond_dissociation_enthalpy_kcal_per_mol": 107.1}
{"substituent": "hydroxymethyl", "molecule": "OCc1ccc(Cc2ccccc2)nc1", "product": "OCc1[c]nc(Cc2ccccc2)cc1 + [H]", "bond_dissociation_enthalpy_kcal_per_mol": 107.1}
{"substituent": "H", "molecule": "2-benzylpyridine, c1ccc(Cc2ccccn2)cc1", "product": "[c]1cccc(Cc2ccccc2)n1 + [H]", "bond_dissociation_enthalpy_kcal_per_mol": 107.1}
{"substituent": "formyl", "molecule": "O=Cc1ccc(Cc2ccccc2)nc1", "product": "O=Cc1[c]nc(Cc2ccccc2)cc1 + [H]", "bond_dissociation_enthalpy_kcal_per_mol": 107.2}
{"substituent": "methylsulfonyl", "molecule": "CS(=O)(=O)c1ccc(Cc2ccccc2)nc1", "product": "CS(=O)(=O)c1[c]nc(Cc2ccccc2)cc1 + [H]", "bond_dissociation_enthalpy_kcal_per_mol": 107.8}
{"substituent": "cyano", "molecule": "N#Cc1ccc(Cc2ccccc2)nc1", "product": "N#Cc1[c]nc(Cc2ccccc2)cc1 + [H]", "bond_dissociation_enthalpy_kcal_per_mol": 107.9}
{"substituent": "trifluoromethyl", "molecule": "FC(F)(F)c1ccc(Cc2ccccc2)nc1", "product": "FC(F)(F)c1[c]nc(Cc2ccccc2)cc1 + [H]", "bond_dissociation_enthalpy_kcal_per_mol": 108.0}
{"substituent": "methoxycarbonyl", "molecule": "COC(=O)c1ccc(Cc2ccccc2)nc1", "product": "COC(=O)c1[c]nc(Cc2ccccc2)cc1 + [H]", "bond_dissociation_enthalpy_kcal_per_mol": 108.0}
{"substituent": "fluoro", "molecule": "Fc1ccc(Cc2ccccc2)nc1", "product": "Fc1[c]nc(Cc2ccccc2)cc1 + [H]", "bond_dissociation_enthalpy_kcal_per_mol": 108.1}
{"substituent": "ethynyl", "molecule": "C#Cc1ccc(Cc2ccccc2)nc1", "product": "C#Cc1[c]nc(Cc2ccccc2)cc1 + [H]", "bond_dissociation_enthalpy_kcal_per_mol": 108.1}
{"substituent": "acetoxy", "molecule": "CC(=O)Oc1ccc(Cc2ccccc2)nc1", "product": "CC(=O)Oc1[c]nc(Cc2ccccc2)cc1 + [H]", "bond_dissociation_enthalpy_kcal_per_mol": 108.1}
{"substituent": "carboxy", "molecule": "O=C(O)c1ccc(Cc2ccccc2)nc1", "product": "O=C(O)c1[c]nc(Cc2ccccc2)cc1 + [H]", "bond_dissociation_enthalpy_kcal_per_mol": 108.2}
{"substituent": "bromo", "molecule": "Brc1ccc(Cc2ccccc2)nc1", "product": "Brc1[c]nc(Cc2ccccc2)cc1 + [H]", "bond_dissociation_enthalpy_kcal_per_mol": 108.4}
{"substituent": "chloro", "molecule": "Clc1ccc(Cc2ccccc2)nc1", "product": "Clc1[c]nc(Cc2ccccc2)cc1 + [H]", "bond_dissociation_enthalpy_kcal_per_mol": 108.4}
{"substituent": "nitro", "molecule": "O=[N+]([O-])c1ccc(Cc2ccccc2)nc1", "product": "O=[N+]([O-])c1[c]nc(Cc2ccccc2)cc1 + [H]", "bond_dissociation_enthalpy_kcal_per_mol": 109.2}

{"substituent": "carbamoyl", "molecule": "C=CC1CCN(C(N)=O)C(=O)C1", "product": "C=C[C]1CCN(C(N)=O)C(=O)C1 + [H]", "bond_dissociation_enthalpy_kcal_per_mol": 82.0}
{"substituent": "tert-butyl", "molecule": "C=CC1CCN(C(C)(C)C)C(=O)C1", "product": "C=C[C]1CCN(C(C)(C)C)C(=O)C1 + [H]", "bond_dissociation_enthalpy_kcal_per_mol": 82.7}
{"substituent": "phenyl", "molecule": "C=CC1CCN(c2ccccc2)C(=O)C1", "product": "C=C[C]1CCN(c2ccccc2)C(=O)C1 + [H]", "bond_dissociation_enthalpy_kcal_per_mol": 83.0}
{"substituent": "acetyl", "molecule": "C=CC1CCN(C(C)=O)C(=O)C1", "product": "C=C[C]1CCN(C(C)=O)C(=O)C1 + [H]", "bond_dissociation_enthalpy_kcal_per_mol": 83.1}
{"substituent": "cyclopropyl", "molecule": "C=CC1CCN(C2CC2)C(=O)C1", "product": "C=C[C]1CCN(C2CC2)C(=O)C1 + [H]", "bond_dissociation_enthalpy_kcal_per_mol": 83.3}
{"substituent": "isopropyl", "molecule": "C=CC1CCN(C(C)C)C(=O)C1", "product": "C=C[C]1CCN(C(C)C)C(=O)C1 + [H]", "bond_dissociation_enthalpy_kcal_per_mol": 83.3}
{"substituent": "methoxycarbonyl", "molecule": "C=CC1CCN(C(=O)OC)C(=O)C1", "product": "C=C[C]1CCN(C(=O)OC)C(=O)C1 + [H]", "bond_dissociation_enthalpy_kcal_per_mol": 83.4}
{"substituent": "methylthio", "molecule": "C=CC1CCN(SC)C(=O)C1", "product": "C=C[C]1CCN(SC)C(=O)C1 + [H]", "bond_dissociation_enthalpy_kcal_per_mol": 83.5}
{"substituent": "methylsulfonyl", "molecule": "C=CC1CCN(S(C)(=O)=O)C(=O)C1", "product": "C=C[C]1CCN(S(C)(=O)=O)C(=O)C1 + [H]", "bond_dissociation_enthalpy_kcal_per_mol": 83.5}
{"substituent": "aminomethyl", "molecule": "C=CC1CCN(CN)C(=O)C1", "product": "C=C[C]1CCN(CN)C(=O)C1 + [H]", "bond_dissociation_enthalpy_kcal_per_mol": 83.5}
{"substituent": "formyl", "molecule": "C=CC1CCN(C=O)C(=O)C1", "product": "C=C[C]1CCN(C=O)C(=O)C1 + [H]", "bond_dissociation_enthalpy_kcal_per_mol": 83.5}
{"substituent": "ethyl", "molecule": "C=CC1CCN(CC)C(=O)C1", "product": "C=C[C]1CCN(CC)C(=O)C1 + [H]", "bond_dissociation_enthalpy_kcal_per_mol": 83.6}
{"substituent": "carboxy", "molecule": "C=CC1CCN(C(=O)O)C(=O)C1", "product": "C=C[C]1CCN(C(=O)O)C(=O)C1 + [H]", "bond_dissociation_enthalpy_kcal_per_mol": 83.6}
{"substituent": "H", "molecule": "C=CC1CCNC(=O)C1", "product": "C=C[C]1CCNC(=O)C1 + [H]", "bond_dissociation_enthalpy_kcal_per_mol": 83.7}
{"substituent": "amino", "molecule": "C=CC1CCN(N)C(=O)C1", "product": "C=C[C]1CCN(N)C(=O)C1 + [H]", "bond_dissociation_enthalpy_kcal_per_mol": 83.7}
{"substituent": "methyl", "molecule": "C=CC1CCN(C)C(=O)C1", "product": "C=C[C]1CCN(C)C(=O)C1 + [H]", "bond_dissociation_enthalpy_kcal_per_mol": 83.7}
{"substituent": "ethynyl", "molecule": "C#CN1CCC(C=C)CC1=O", "product": "C#CN1CC[C](C=C)CC1=O + [H]", "bond_dissociation_enthalpy_kcal_per_mol": 83.8}
{"substituent": "mercapto", "molecule": "C=CC1CCN(S)C(=O)C1", "product": "C=C[C]1CCN(S)C(=O)C1 + [H]", "bond_dissociation_enthalpy_kcal_per_mol": 84.0}
{"substituent": "vinyl", "molecule": "C=CC1CCN(C=C)C(=O)C1", "product": "C=C[C]1CCN(C=C)C(=O)C1 + [H]", "bond_dissociation_enthalpy_kcal_per_mol": 84.0}
{"substituent": "methoxy", "molecule": "C=CC1CCN(OC)C(=O)C1", "product": "C=C[C]1CCN(OC)C(=O)C1 + [H]", "bond_dissociation_enthalpy_kcal_per_mol": 84.1}
{"substituent": "dimethylamino", "molecule": "C=CC1CCN(N(C)C)C(=O)C1", "product": "C=C[C]1CCN(N(C)C)C(=O)C1 + [H]", "bond_dissociation_enthalpy_kcal_per_mol": 84.1}
{"substituent": "benzyl", "molecule": "C=CC1CCN(Cc2ccccc2)C(=O)C1", "product": "C=C[C]1CCN(Cc2ccccc2)C(=O)C1 + [H]", "bond_dissociation_enthalpy_kcal_per_mol": 84.1}
{"substituent": "acetamido", "molecule": "C=CC1CCN(NC(C)=O)C(=O)C1", "product": "C=C[C]1CCN(NC(C)=O)C(=O)C1 + [H]", "bond_dissociation_enthalpy_kcal_per_mol": 84.2}
{"substituent": "cyano", "molecule": "C=CC1CCN(C#N)C(=O)C1", "product": "C=C[C]1CCN(C#N)C(=O)C1 + [H]", "bond_dissociation_enthalpy_kcal_per_mol": 84.2}
{"substituent": "hydroxymethyl", "molecule": "C=CC1CCN(CO)C(=O)C1", "product": "C=C[C]1CCN(CO)C(=O)C1 + [H]", "bond_dissociation_enthalpy_kcal_per_mol": 84.2}
{"substituent": "bromo", "molecule": "C=CC1CCN(Br)C(=O)C1", "product": "C=C[C]1CCN(Br)C(=O)C1 + [H]", "bond_dissociation_enthalpy_kcal_per_mol": 84.2}
{"substituent": "chloro", "molecule": "C=CC1CCN(Cl)C(=O)C1", "product": "C=C[C]1CCN(Cl)C(=O)C1 + [H]", "bond_dissociation_enthalpy_kcal_per_mol": 84.2}
{"substituent": "hydroxy", "molecule": "C=CC1CCN(O)C(=O)C1", "product": "C=C[C]1CCN(O)C(=O)C1 + [H]", "bond_dissociation_enthalpy_kcal_per_mol": 84.2}
{"substituent": "fluoro", "molecule": "C=CC1CCN(F)C(=O)C1", "product": "C=C[C]1CCN(F)C(=O)C1 + [H]", "bond_dissociation_enthalpy_kcal_per_mol": 84.3}
{"substituent": "trifluoromethyl", "molecule": "C=CC1CCN(C(F)(F)F)C(=O)C1", "product": "C=C[C]1CCN(C(F)(F)F)C(=O)C1 + [H]", "bond_dissociation_enthalpy_kcal_per_mol": 84.3}
{"substituent": "acetoxy", "molecule": "C=CC1CCN(OC(C)=O)C(=O)C1", "product": "C=C[C]1CCN(OC(C)=O)C(=O)C1 + [H]", "bond_dissociation_enthalpy_kcal_per_mol": 84.3}
{"substituent": "nitro", "molecule": "C=CC1CCN([N+](=O)[O-])C(=O)C1", "product": "C=C[C]1CCN([N+](=O)[O-])C(=O)C1 + [H]", "bond_dissociation_enthalpy_kcal_per_mol": 84.4}